# Conformers (calculated, isolated molecules, atoms numbered as in the SMILES, hydrogens last, machine-learned potential, ±0.1 kcal/mol)

## NCCC(=O)/N=C/c1ccc(Cl)cc1

conformer: shape, energy above the lowest (kcal/mol)
- 1: H15-N1-C2-C3 74°; N1-C2-C3-C4 -65°; C2-C3-C4-O5 -5°; C3-C4-N6-C7 -138°; N6-C7-C8-C9 0°, 0.00
- 2: H15-N1-C2-C3 179°; N1-C2-C3-C4 -53°; C2-C3-C4-O5 129°; C3-C4-N6-C7 124°; N6-C7-C8-C9 179°, 0.45
- 3: H15-N1-C2-C3 -57°; N1-C2-C3-C4 64°; C2-C3-C4-O5 -92°; C3-C4-N6-C7 144°; N6-C7-C8-C9 0°, 1.56
- 4: H15-N1-C2-C3 175°; N1-C2-C3-C4 -177°; C2-C3-C4-O5 -1°; C3-C4-N6-C7 -140°; N6-C7-C8-C9 0°, 1.73
- 5: H15-N1-C2-C3 179°; N1-C2-C3-C4 80°; C2-C3-C4-O5 120°; C3-C4-N6-C7 -140°; N6-C7-C8-C9 0°; hydrogen bond N1-H···N6 2.29 Å, 2.14

## NCCC(=O)/N=C\c1ccc(Cl)cc1

- 1: H15-N1-C2-C3 -81°; N1-C2-C3-C4 60°; C2-C3-C4-O5 11°; C3-C4-N6-C7 99°; N6-C7-C8-C9 -8°, 0.00
- 2: H15-N1-C2-C3 72°; N1-C2-C3-C4 -68°; C2-C3-C4-O5 0°; C3-C4-N6-C7 89°; N6-C7-C8-C9 22°, 1.21

## Nc1ccc(/C=N/C(=O)CC2CCC2)cc1

- 1: H17-N1-C2-C3 -25°; C4-C5-C6-N7 -1°; C6-N7-C8-O9 -40°; N7-C8-C10-C11 -172°; C8-C10-C11-C12 174°, 0.00
- 2: H17-N1-C2-C3 159°; C4-C5-C6-N7 0°; C6-N7-C8-O9 36°; N7-C8-C10-C11 -177°; C8-C10-C11-C12 69°, 0.11
- 3: H17-N1-C2-C3 -159°; C4-C5-C6-N7 -2°; C6-N7-C8-O9 -39°; N7-C8-C10-C11 71°; C8-C10-C11-C12 64°, 0.43
- 4: H17-N1-C2-C3 -24°; C4-C5-C6-N7 179°; C6-N7-C8-O9 -40°; N7-C8-C10-C11 76°; C8-C10-C11-C12 67°, 0.45
- 5: H17-N1-C2-C3 159°; C4-C5-C6-N7 0°; C6-N7-C8-O9 37°; N7-C8-C10-C11 -178°; C8-C10-C11-C12 173°, 0.80

## Nc1ccc(/C=N\C(=O)CC2CCC2)cc1

- 1: H17-N1-C2-C3 24°; C4-C5-C6-N7 165°; C6-N7-C8-O9 98°; N7-C8-C10-C11 172°; C8-C10-C11-C12 -177°, 0.00
- 2: H17-N1-C2-C3 -25°; C4-C5-C6-N7 165°; C6-N7-C8-O9 97°; N7-C8-C10-C11 172°; C8-C10-C11-C12 -178°, 0.09
- 3: H17-N1-C2-C3 159°; C4-C5-C6-N7 -20°; C6-N7-C8-O9 100°; N7-C8-C10-C11 175°; C8-C10-C11-C12 -176°, 0.11
- 4: H17-N1-C2-C3 159°; C4-C5-C6-N7 168°; C6-N7-C8-O9 94°; N7-C8-C10-C11 -172°; C8-C10-C11-C12 173°, 0.73

## Nc1ccc(/C=N/C(=O)C[SiH3])cc1

- 1: H14-N1-C2-C3 24°; C4-C5-C6-N7 -1°; C6-N7-C8-O9 -37°; N7-C8-C10-Si11 78°, 0.00
- 2: H14-N1-C2-C3 -24°; C4-C5-C6-N7 1°; C6-N7-C8-O9 38°; N7-C8-C10-Si11 -80°, 0.00
- 3: H14-N1-C2-C3 -24°; C4-C5-C6-N7 2°; C6-N7-C8-O9 38°; N7-C8-C10-Si11 -70°, 0.04
- 4: H14-N1-C2-C3 159°; C4-C5-C6-N7 1°; C6-N7-C8-O9 -7°; N7-C8-C10-Si11 -73°, 0.60

## Nc1ccc(CC(=O)/N=C\C(F)(F)F)cc1

- 1: H17-N1-C2-C3 27°; C4-C5-C6-C7 -89°; C5-C6-C7-O8 135°; C6-C7-N9-C10 102°; N9-C10-C11-F12 3°, 0.00
- 2: H17-N1-C2-C3 27°; C4-C5-C6-C7 87°; C5-C6-C7-O8 141°; C6-C7-N9-C10 102°; N9-C10-C11-F12 0°, 0.09
- 3: H17-N1-C2-C3 -27°; C4-C5-C6-C7 -88°; C5-C6-C7-O8 -148°; C6-C7-N9-C10 -104°; N9-C10-C11-F12 5°, 0.14